Geometry, computed (gas phase, Å, at the energy minimum)

C#Cc1cccc(/C=C/CS(C)(=O)=O)c1, C12H12O2S

27
C#Cc1cccc(/C=C/CS(C)(=O)=O)c1
C -5.0687 0.5725 2.4818
C -3.9616 0.1446 2.2629
C -2.6471 -0.3578 2.0040
C -2.2274 -1.5667 2.5621
C -0.9456 -2.0380 2.3008
C -0.0790 -1.3175 1.4929
C -0.4814 -0.1016 0.9268
C 0.3913 0.7061 0.0676
C 1.6768 0.4635 -0.2135
C 2.4839 1.3393 -1.1084
S 3.0480 0.4838 -2.5717
C 1.5585 0.0927 -3.4358
O 3.6543 -0.7463 -2.1515
O 3.7912 1.4218 -3.3605
C -1.7695 0.3627 1.1888
H -6.0431 0.9468 2.6751
H -2.9039 -2.1257 3.1917
H -0.6225 -2.9751 2.7307
H 0.9111 -1.7053 1.2999
H -0.0715 1.5901 -0.3609
H 2.1889 -0.3999 0.1911
H 3.4205 1.6577 -0.6463
H 1.9389 2.2221 -1.4402
H 0.9354 -0.5399 -2.8107
H 1.8733 -0.4424 -4.3285
H 1.0501 1.0136 -3.7076
H -2.1009 1.2988 0.7595

Rotational constants (GHz): 1.534, 0.191, 0.180

C#Cc1cccc(/C=C\CS(C)(=O)=O)c1, C12H12O2S

27
C#Cc1cccc(/C=C\CS(C)(=O)=O)c1
C 1.8685 -0.1600 -4.5452
C 1.8206 0.0387 -3.3558
C 1.7616 0.2746 -1.9457
C 2.8263 -0.1001 -1.1200
C 2.7599 0.1445 0.2444
C 1.6340 0.7438 0.7983
C 0.5522 1.1044 -0.0092
C -0.6697 1.7219 0.5436
C -1.4085 1.2445 1.5530
C -1.1649 -0.0389 2.2750
S -2.3964 -1.2670 1.8638
C -2.1016 -1.5800 0.1504
O -2.0768 -2.4551 2.5994
O -3.6917 -0.6655 1.9946
C 0.6363 0.8825 -1.3839
H 1.9111 -0.3345 -5.5916
H 3.6963 -0.5695 -1.5553
H 3.5906 -0.1278 0.8794
H 1.5996 0.9526 1.8588
H -1.0134 2.6233 0.0494
H -2.3052 1.7780 1.8391
H -1.2704 0.0645 3.3559
H -0.2013 -0.4913 2.0559
H -2.2809 -0.6702 -0.4149
H -2.8118 -2.3533 -0.1322
H -1.0819 -1.9331 0.0212
H -0.1827 1.1730 -2.0285

Rotational constants (GHz): 1.020, 0.276, 0.259

c1cc2c([nH]1)CNCC2, C7H10N2

19
c1cc2c([nH]1)CNCC2
C -2.2617 0.0547 1.3491
C -2.0585 -0.6269 0.1755
C -0.7039 -0.4083 -0.2109
C -0.1317 0.3905 0.7458
N -1.0835 0.6732 1.6899
C 1.2831 0.8727 0.7267
N 2.0749 0.1304 -0.2538
C 1.3549 -0.0425 -1.5169
C 0.0760 -0.8787 -1.3981
H -3.1366 0.1492 1.9665
H -2.7972 -1.2095 -0.3481
H -0.9446 1.2369 2.5063
H 1.3284 1.9342 0.4667
H 1.7574 0.7644 1.7036
H 2.2787 -0.7859 0.1276
H 1.1008 0.9563 -1.8786
H 2.0375 -0.4874 -2.2402
H 0.3362 -1.9365 -1.2965
H -0.5103 -0.7867 -2.3149

Rotational constants (GHz): 3.427, 1.514, 1.094

CC(=O)c1cc(S(C)(=O)=O)n[nH]1, C6H8N2O3S

20
CC(=O)c1cc(S(C)(=O)=O)n[nH]1
C 2.4562 0.1829 2.5387
C 2.5377 0.3169 1.0475
O 3.5552 0.6262 0.4588
C 1.3085 0.0638 0.2728
C 0.0178 -0.2991 0.6101
C -0.6398 -0.3747 -0.6266
S -2.3147 -0.8395 -0.8904
C -2.9371 0.4785 -1.8792
O -2.3518 -2.0363 -1.6701
O -2.9342 -0.7940 0.4006
N 0.1621 -0.0788 -1.6510
N 1.3298 0.1838 -1.0769
H 2.0698 -0.7988 2.8104
H 3.4428 0.3277 2.9661
H 1.7684 0.9291 2.9370
H -0.4010 -0.4844 1.5821
H -3.9759 0.2293 -2.0842
H -2.8654 1.4062 -1.3196
H -2.3609 0.5194 -2.7990
H 2.1324 0.4419 -1.6272

Rotational constants (GHz): 2.169, 0.431, 0.391

CCc1cc(S)nnn1, C5H7N3S

16
CCc1cc(S)nnn1
C -2.1407 0.1425 1.2494
C -0.7598 0.7954 1.2744
C 0.0234 0.4465 0.0483
C 1.0773 -0.4418 0.0507
C 1.6707 -0.6779 -1.1819
S 3.0168 -1.7821 -1.3284
N 1.2418 -0.0755 -2.2958
N 0.2242 0.7700 -2.2260
N -0.3834 1.0360 -1.0930
H -2.0564 -0.9437 1.2399
H -2.6842 0.4513 0.3588
H -2.7164 0.4326 2.1259
H -0.8670 1.8791 1.3102
H -0.2046 0.4820 2.1586
H 1.4197 -0.9219 0.9566
H 3.1385 -1.5924 -2.6477

Rotational constants (GHz): 3.025, 0.845, 0.697

C[C@](C(=O)O)(c1nnno1)[C@H]1CSCS[C@H]1/C=N/O, C9H12N4O4S2

31
C[C@](C(=O)O)(c1nnno1)[C@H]1CSCS[C@H]1/C=N/O
C 2.6406 0.1300 0.5051
C 1.3406 -0.2270 -0.2450
C 1.6798 -1.4064 -1.1643
O 1.2258 -2.5129 -1.0618
O 2.6147 -1.0785 -2.0704
C 0.9266 0.9691 -1.0509
N 0.7301 2.1639 -0.5798
N 0.3169 2.8888 -1.6745
N 0.2750 2.1943 -2.7096
O 0.6858 0.8806 -2.3461
C 0.2211 -0.6736 0.7475
C 0.0676 0.2751 1.9378
S -0.8295 -0.4614 3.3236
C -2.3829 -0.8595 2.5095
S -2.2240 -1.9579 1.0908
C -1.1255 -0.9470 0.0438
C -1.8687 0.2646 -0.4184
N -2.1693 0.3613 -1.6529
O -2.9154 1.5194 -1.8864
H 2.8940 -0.6718 1.1979
H 2.5168 1.0584 1.0536
H 3.4551 0.2578 -0.2027
H 2.7775 -1.8703 -2.5991
H 0.5617 -1.6362 1.1321
H 1.0365 0.5065 2.3730
H -0.3848 1.2229 1.6494
H -2.9837 -1.3985 3.2397
H -2.9161 0.0500 2.2379
H -0.9559 -1.5878 -0.8200
H -2.1866 1.0336 0.2808
H -3.0239 1.5122 -2.8404

Rotational constants (GHz): 0.433, 0.288, 0.242